# Calculated geometry (isolated molecules, Å, at the energy minimum)

43
C13H21N5O2S2
C 1.2301 1.9330 -0.1966
N -0.4290 3.5112 0.4324
H -4.5154 -2.1701 -0.0173
H -3.5487 -3.0629 1.1680
H 1.4171 -3.1209 1.5300
H -1.0233 2.5026 -2.5232
H 1.0426 -1.8399 -2.0310
N -2.1595 1.6149 -1.0946
H 0.2185 -2.7608 -0.7715
H 2.8199 -3.7244 0.6612
N -1.3905 1.5821 -2.3038
H 1.6660 -3.4064 -1.5332
H -3.6130 -3.6255 -0.5270
H -1.8960 1.5711 0.9354
C 1.7671 4.0662 0.3049
S 3.0346 5.2597 0.4929
N 0.5112 4.4467 0.5291
H 1.0316 0.3140 -1.5332
C -2.2871 -0.8740 0.4667
H -2.0167 1.3160 -3.0502
C -1.2978 1.3373 0.0548
H 2.9938 -2.3780 1.7906
O -2.4604 -1.9965 -0.2453
C 1.5336 -0.5025 0.4181
H 3.0452 -1.6135 -0.5680
H -1.2116 -0.0083 2.8957
H 2.6775 0.6458 -0.9905
H -0.7734 -0.4853 -0.9438
C 2.0799 -1.8446 -0.1065
C 1.1977 -2.4913 -1.1711
C 0.1095 -0.6449 1.0084
C 2.3425 -2.8195 1.0365
C -0.1029 2.2651 0.1105
C 1.6399 0.5755 -0.6668
C -1.0125 -0.1619 0.0676
C -3.6151 -2.7609 0.1260
H -0.0642 -1.7038 1.1947
N 2.1772 2.8515 -0.0795
S 0.0924 0.1727 2.6411
H 2.2001 -0.1980 1.2317
H -2.5705 2.5316 -0.9608
H 2.1881 6.2266 0.8641
O -3.0285 -0.5301 1.3536
SMILES: COC(=O)[C@@H]1[C@H](S)[C@@H](C(C)C)Cc2nc(S)nnc2[C@H]1NN